**Enthalpies of homolysis of O=S(=O)(Nc1cc(F)cc(CCO)n1)c1ccc[nH]1 (computed, gas phase, 298.15 K, machine-learned potential, ±3 kJ/mol)**

bond	radicals formed	enthalpy of homolysis (kJ/mol)
N-S	O=[S](=O)c1ccc[nH]1 + [NH]c1cc(F)cc(CCO)n1	273
C-C	[CH2]c1cc(F)cc(NS(=O)(=O)c2ccc[nH]2)n1 + [CH2]O	327
C-H	O=S(=O)(Nc1cc(F)cc([CH]CO)n1)c1ccc[nH]1 + [H]	376
C-H	O=S(=O)(Nc1cc(F)cc(C[CH]O)n1)c1ccc[nH]1 + [H]	393
C-S	O=[S](=O)Nc1cc(F)cc(CCO)n1 + [c]1ccc[nH]1	395
C-O	[CH2]Cc1cc(F)cc(NS(=O)(=O)c2ccc[nH]2)n1 + [OH]	403
N-H	O=S(=O)(Nc1cc(F)cc(CCO)n1)C1=CC=C[N]1 + [H]	414
N-H	O=S(=O)([N]c1cc(F)cc(CCO)n1)c1ccc[nH]1 + [H]	419
C-C	O=S(=O)(Nc1cc(F)c[c]n1)c1ccc[nH]1 + [CH2]CO	432
C-N	[NH]S(=O)(=O)c1ccc[nH]1 + OCCc1cc(F)c[c]n1	437
O-H	[O]CCc1cc(F)cc(NS(=O)(=O)c2ccc[nH]2)n1 + [H]	444
C-H	O=S(=O)(Nc1cc(F)[c]c(CCO)n1)c1ccc[nH]1 + [H]	476
C-H	O=S(=O)(Nc1cc(F)cc(CCO)n1)c1cc[c][nH]1 + [H]	485
C-H	O=S(=O)(Nc1cc(F)cc(CCO)n1)c1c[c]c[nH]1 + [H]	488
C-H	O=S(=O)(Nc1[c]c(F)cc(CCO)n1)c1ccc[nH]1 + [H]	491
C-H	O=S(=O)(Nc1cc(F)cc(CCO)n1)c1[c]cc[nH]1 + [H]	506
C-F	O=S(=O)(Nc1c[c]cc(CCO)n1)c1ccc[nH]1 + [F]	529